Calculated deprotonation enthalpies (gas phase, 298.15 K, machine-learned potential, ±1.9 kJ/mol):

**N#Cc1ccc(CN)s1**

| ion formed | atom | deprotonation enthalpy (kJ/mol) |
| --- | --- | --- |
| N#Cc1ccc(C[NH-])s1 | N | 1583 |

**N#Cc1ccc(N)s1**

| ion formed | atom | deprotonation enthalpy (kJ/mol) |
| --- | --- | --- |
| N#Cc1ccc([NH-])s1 | N | 1428 |

**N#Cc1ccc(O)s1**

| ion formed | atom | deprotonation enthalpy (kJ/mol) |
| --- | --- | --- |
| N#Cc1ccc([O-])s1 | O | 1335 |

**NC(=O)c1ccc(F)s1**

| ion formed | atom | deprotonation enthalpy (kJ/mol) |
| --- | --- | --- |
| [NH-]C(=O)c1ccc(F)s1 | N | 1457 |

**NCc1ccc(Br)s1**

| ion formed | atom | deprotonation enthalpy (kJ/mol) |
| --- | --- | --- |
| [NH-]Cc1ccc(Br)s1 | N | 1596 |

**NCc1ccc(CN)s1**

| ion formed | atom | deprotonation enthalpy (kJ/mol) |
| --- | --- | --- |
| [NH-]Cc1ccc(CN)s1 | N | 1615 |

**NCc1ccc(S)s1**

| ion formed | atom | deprotonation enthalpy (kJ/mol) |
| --- | --- | --- |
| NCc1ccc([S-])s1 | S | 1396 |
| [NH-]Cc1ccc(S)s1 | N | 1604 |